Tautomers (calculated, gas phase, 298.15 K, from a machine-learned potential, ±0.4 kcal/mol)

tautomer A: tautomer B; ΔH (A to B) (kcal/mol); ΔG (A to B) (kcal/mol)
- CC(=O)OC=CC=O: C=C(O)OC=CC=O; 26.0; 26.5
- CC(=O)C=CCBr: C=C(O)C=CCBr; 9.5; 10.0
- CC(=O)CC=CCBr: CC(=O)C=CCCBr; -1.6; -0.9
- CC(=O)CC=CCBr: CC(O)=CC=CCBr; 5.5; 6.2
- CC(=O)CC=CCBr: C=C(O)CC=CCBr; 11.3; 12.3
- CC(=O)CC=CCBr: C=C(O)C=CCCBr; 8.5; 9.4
- CC(=O)NC=CCBr: C=C(O)NC=CCBr; 23.4; 24.1
- CC(=O)NC=CCBr: CC(=O)N=CCCBr; 7.4; 7.1
- CC(=O)NC=CCBr: C=C(O)N=CCCBr; 23.2; 24.0
- CC(=O)NC=CCBr: CC(O)=NC=CCBr; 12.3; 12.3
- CC(=O)OC=CCCl: C=C(O)OC=CCCl; 25.8; 26.5
- NC(=O)C=CCO: N=C(O)C=CCO; 11.7; 11.5
- CC(=O)CC=CCOO: CC(O)=CC=CCOO; 7.7; 6.6
- CC(=O)CC=CCOO: C=C(O)C=CCCOO; 10.1; 9.7
- CC(=O)CC=CCOO: CC(=O)C=CCCOO; -0.4; -1.7
- CC(=O)CC=CCOO: C=C(O)CC=CCOO; 12.9; 13.0
- NC(=O)C=CCOO: N=C(O)C=CCOO; 11.6; 11.9